# Reaction thermochemistry (computed, gas phase, 298.15 K, ±2 kJ/mol)

{"reaction": "CCC1CCCCC1O -> CCC1C=CCCC1 + water (O)", "type": "loss of water", "heat_of_reaction_kj_per_mol": 44}
{"reaction": "CCC1CCCCC1O + methane (C) -> ethane (CC) + CC1CCCCC1O", "type": "exchange of groups with methane", "heat_of_reaction_kj_per_mol": 8}
{"reaction": "CCC1CCCCC1O -> CCC1=CCCCC1 + water (O)", "type": "loss of water", "heat_of_reaction_kj_per_mol": 37}
{"reaction": "CCC1CCCCC1O + chlorine (ClCl) -> CCC1CC(Cl)CCC1O + hydrogen chloride (Cl)", "type": "chlorination of a saturated carbon", "heat_of_reaction_kj_per_mol": -134}
{"reaction": "CCC1CCCCC1O + chlorine (ClCl) -> CCC1C(O)CCCC1Cl + hydrogen chloride (Cl)", "type": "chlorination of a saturated carbon", "heat_of_reaction_kj_per_mol": -131}
{"reaction": "CCC1CCCCC1O -> CCC1CCCCC1=O + hydrogen ([H][H])", "type": "loss of hydrogen from the alcohol", "heat_of_reaction_kj_per_mol": 59}